**Calculated conformers (isolated molecules, atoms numbered as in the SMILES, hydrogens last, machine-learned potential, ±0.1 kcal/mol)**

NC(=O)c1nc(/C(F)=C/c2c[nH]cn2)n(CCc2ccnnc2)n1:

| conformer | shape | relative energy (kcal/mol) |
| --- | --- | --- |
| 1 | H25-N1-C2-O3 2°; N1-C2-C4-N5 -1°; N5-C6-C7-F8 174°; C7-C9-C10-C11 10°; C6-N15-C16-C17 -90° | 0.00 |
| 2 | H25-N1-C2-O3 179°; N1-C2-C4-N5 -2°; N5-C6-C7-F8 176°; C7-C9-C10-C11 13°; C6-N15-C16-C17 -91° | 0.00 |
| 3 | H25-N1-C2-O3 177°; N1-C2-C4-N5 1°; N5-C6-C7-F8 -159°; C7-C9-C10-C11 -2°; C6-N15-C16-C17 89° | 1.50 |
| 4 | H25-N1-C2-O3 176°; N1-C2-C4-N5 3°; N5-C6-C7-F8 -162°; C7-C9-C10-C11 2°; C6-N15-C16-C17 63° | 3.16 |
| 5 | H25-N1-C2-O3 8°; N1-C2-C4-N5 175°; N5-C6-C7-F8 173°; C7-C9-C10-C11 -2°; C6-N15-C16-C17 -69° | 3.28 |

NC(=O)c1nc(/C(F)=C\c2c[nH]cn2)n(CCc2ccnnc2)n1:

| conformer | shape | relative energy (kcal/mol) |
| --- | --- | --- |
| 1 | H25-N1-C2-O3 -175°; N1-C2-C4-N5 170°; N5-C6-C7-F8 -129°; C7-C9-C10-C11 -24°; C6-N15-C16-C17 104° | 0.00 |
| 2 | H25-N1-C2-O3 -3°; N1-C2-C4-N5 -5°; N5-C6-C7-F8 69°; C7-C9-C10-C11 -166°; C6-N15-C16-C17 -158° | 0.17 |
| 3 | H25-N1-C2-O3 2°; N1-C2-C4-N5 -170°; N5-C6-C7-F8 155°; C7-C9-C10-C11 14°; C6-N15-C16-C17 -88° | 1.99 |
| 4 | H25-N1-C2-O3 10°; N1-C2-C4-N5 176°; N5-C6-C7-F8 -80°; C7-C9-C10-C11 -29°; C6-N15-C16-C17 141° | 2.45 |
| 5 | H25-N1-C2-O3 -2°; N1-C2-C4-N5 0°; N5-C6-C7-F8 -60°; C7-C9-C10-C11 -29°; C6-N15-C16-C17 -102° | 3.52 |

NC(=O)c1nc(C(F)F)cc(F)c1F:

| conformer | shape | relative energy (kcal/mol) |
| --- | --- | --- |
| 1 | H15-N1-C2-O3 -178°; N1-C2-C4-N5 -5°; N5-C6-C7-F8 -142° | 0.00 |
| 2 | H15-N1-C2-O3 0°; N1-C2-C4-N5 179°; N5-C6-C7-F8 -120° | 3.98 |

NC(=O)c1nc([C@H](O)C(=O)O)oc1F:

| conformer | shape | relative energy (kcal/mol) |
| --- | --- | --- |
| 1 | H15-N1-C2-O3 -2°; N1-C2-C4-N5 0°; N5-C6-C7-O8 -116°; C6-C7-O8-H18 -119°; C6-C7-C9-O10 123°; hydrogen bond O8-H···O10 2.06 Å | 0.00 |
| 2 | H15-N1-C2-O3 -2°; N1-C2-C4-N5 1°; N5-C6-C7-O8 11°; C6-C7-O8-H18 -4°; C6-C7-C9-O10 -60°; hydrogen bond O8-H···N5 2.11 Å; hydrogen bond O11-H···O8 1.93 Å | 1.99 |
| 3 | H15-N1-C2-O3 1°; N1-C2-C4-N5 0°; N5-C6-C7-O8 -117°; C6-C7-O8-H18 -84°; C6-C7-C9-O10 -74° | 2.98 |
| 4 | H15-N1-C2-O3 0°; N1-C2-C4-N5 0°; N5-C6-C7-O8 -117°; C6-C7-O8-H18 -151°; C6-C7-C9-O10 -37° | 3.23 |
| 5 | H15-N1-C2-O3 -180°; N1-C2-C4-N5 0°; N5-C6-C7-O8 54°; C6-C7-O8-H18 -62°; C6-C7-C9-O10 -76° | 3.27 |